# Enthalpies of isomers (computed, gas phase, 298.15 K, ±0.5 kcal/mol)

## C14H17N

isomer,enthalpy above the lowest of these (kcal/mol)
Cc1ccc2nc(C(C)(C)C)ccc2c1,0.0
CC(C)c1c(CN)ccc2ccccc12,11.4

## C7H11NS

isomer,enthalpy above the lowest of these (kcal/mol)
C#CC/C=C/N(C)CS,64.2
C=C(C)/C=C/C=N/SC,36.8
S/N=C/C=C/C1CCC1,48.9
C=C(C)/N=C/C=C/SC,36.3
C=C/C=C/N[C@H](S)C=C,43.7
C=C/C=C/S[C@H](N)C=C,43.5
CC(C)C(=S)CCC#N,15.9
C=C[C@H](SC#N)C(C)C,24.2
N#C[C@H]1CCCC[C@@H]1S,0.0
CS[C@H]1CCC[C@@H]1C#N,7.7
CC#CCC(=S)N(C)C,47.8
CC#C/C=C\N(C)CS,56.6